## Effects of one substituent, computed (isolated molecules, 298.15 K, ±0.017 to 0.04 eV)

### Bond dissociation enthalpy

substituent,molecule,product,bond dissociation enthalpy (eV)
vinyl,C=CCOCC,C=C[CH]OCC + [H],3.489
formyl,CCOCC=O,CCO[CH]C=O + [H],3.587
4-chlorophenyl,CCOCc1ccc(Cl)cc1,CCO[CH]c1ccc(Cl)cc1 + [H],3.589
phenyl,CCOCc1ccccc1,CCO[CH]c1ccccc1 + [H],3.608
acetyl,CCOCC(C)=O,CCO[CH]C(C)=O + [H],3.644
ethynyl,C#CCOCC,C#C[CH]OCC + [H],3.698
cyano,CCOCC#N,CCO[CH]C#N + [H],3.766
carboxy,CCOCC(=O)O,CCO[CH]C(=O)O + [H],3.784
methoxycarbonyl,CCOCC(=O)OC,CCO[CH]C(=O)OC + [H],3.816
carbamoyl,CCOCC(N)=O,CCO[CH]C(N)=O + [H],3.860
methylthio,CCOCSC,CCO[CH]SC + [H],4.046
cyclopropyl,CCOCC1CC1,CCO[CH]C1CC1 + [H],4.048
nitro,CCOC[N+](=O)[O-],CCO[CH][N+](=O)[O-] + [H],4.058
mercapto,CCOCS,CCO[CH]S + [H],4.082
dimethylamino,CCOCN(C)C,CCO[CH]N(C)C + [H],4.093
acetamido,CCOCNC(C)=O,CCO[CH]NC(C)=O + [H],4.105
methyl,diethyl ether (CCOCC),C[CH]OCC + [H],4.117
benzyl,CCOCCc1ccccc1,CCO[CH]Cc1ccccc1 + [H],4.128
ethyl,CCCOCC,CC[CH]OCC + [H],4.132
isopropyl,CCOCC(C)C,CCO[CH]C(C)C + [H],4.136
aminomethyl,CCOCCN,CCO[CH]CN + [H],4.141
trifluoromethyl,CCOCC(F)(F)F,CCO[CH]C(F)(F)F + [H],4.153
amino,CCOCN,CCO[CH]N + [H],4.155
tert-butyl,CCOCC(C)(C)C,CCO[CH]C(C)(C)C + [H],4.157
hydroxymethyl,CCOCCO,CCO[CH]CO + [H],4.159
H,CCOC,[CH2]OCC + [H],4.166
hydroxy,CCOCO,CCO[CH]O + [H],4.170
methylsulfonyl,CCOCS(C)(=O)=O,CCO[CH]S(C)(=O)=O + [H],4.173
chloro,CCOCCl,CCO[CH]Cl + [H],4.177
bromo,CCOCBr,CCO[CH]Br + [H],4.199
methoxy,CCOCOC,CCO[CH]OC + [H],4.209
acetoxy,CCOCOC(C)=O,CCO[CH]OC(C)=O + [H],4.262
trifluoromethoxy,CCOCOC(F)(F)F,CCO[CH]OC(F)(F)F + [H],4.280
fluoro,CCOCF,CCO[CH]F + [H],4.293

substituent,molecule,product,bond dissociation enthalpy (eV)
dimethylphosphino,CP(C)CCCC=O,[CH2]CP(C)C + [CH2]C=O,3.527
bromo,O=CCCCBr,[CH2]C=O + [CH2]CBr,3.534
tert-butyl,CC(C)(C)CCCC=O,[CH2]CC(C)(C)C + [CH2]C=O,3.558
methylthio,CSCCCC=O,[CH2]CSC + [CH2]C=O,3.575
mercapto,O=CCCCS,[CH2]C=O + [CH2]CS,3.577
isopropyl,CC(C)CCCC=O,[CH2]CC(C)C + [CH2]C=O,3.579
ethyl,CCCCCC=O,[CH2]CCC + [CH2]C=O,3.580
methyl,CCCCC=O,[CH2]CC + [CH2]C=O,3.581
allyl,C=CCCCCC=O,[CH2]CCC=C + [CH2]C=O,3.589
hydroxymethyl,O=CCCCCO,[CH2]C=O + [CH2]CCO,3.592
cyclopropyl,O=CCCCC1CC1,[CH2]C=O + [CH2]CC1CC1,3.593
benzyl,O=CCCCCc1ccccc1,[CH2]C=O + [CH2]CCc1ccccc1,3.595
aminomethyl,NCCCCC=O,[CH2]CCN + [CH2]C=O,3.597
difluoromethyl,O=CCCCC(F)F,[CH2]C=O + [CH2]CC(F)F,3.598
methylsulfonyl,CS(=O)(=O)CCCC=O,[CH2]CS(C)(=O)=O + [CH2]C=O,3.603
fluoromethyl,O=CCCCCF,[CH2]C=O + [CH2]CCF,3.605
dimethylamino,CN(C)CCCC=O,[CH2]CN(C)C + [CH2]C=O,3.610
vinyl,C=CCCCC=O,[CH2]CC=C + [CH2]C=O,3.611
chloro,O=CCCCCl,[CH2]C=O + [CH2]CCl,3.614
formyl,O=CCCCC=O,[CH2]C=O + [CH2]CC=O,3.617
trifluoromethyl,O=CCCCC(F)(F)F,[CH2]C=O + [CH2]CC(F)(F)F,3.617
carboxy,O=CCCCC(=O)O,[CH2]C=O + [CH2]CC(=O)O,3.627
methoxycarbonyl,COC(=O)CCCC=O,[CH2]CC(=O)OC + [CH2]C=O,3.628
oxiranyl,O=CCCCC1CO1,[CH2]C=O + [CH2]CC1CO1,3.628
hydroxy,O=CCCCO,[CH2]C=O + [CH2]CO,3.628
amino,NCCCC=O,[CH2]CN + [CH2]C=O,3.628
acetyl,CC(=O)CCCC=O,[CH2]CC(C)=O + [CH2]C=O,3.629
4-pyridyl,O=CCCCc1ccncc1,[CH2]C=O + [CH2]Cc1ccncc1,3.632
phenyl,O=CCCCc1ccccc1,[CH2]C=O + [CH2]Cc1ccccc1,3.633
carbamoyl,NC(=O)CCCC=O,[CH2]CC(N)=O + [CH2]C=O,3.634
methoxy,COCCCC=O,[CH2]COC + [CH2]C=O,3.653
acetoxy,CC(=O)OCCCC=O,[CH2]COC(C)=O + [CH2]C=O,3.655
propynyl,CC#CCCCC=O,[CH2]CC#CC + [CH2]C=O,3.655
fluoro,O=CCCCF,[CH2]C=O + [CH2]CF,3.656
ethynyl,C#CCCCC=O,C#CC[CH2] + [CH2]C=O,3.657
2-furyl,O=CCCCc1ccco1,[CH2]C=O + [CH2]Cc1ccco1,3.664
trifluoromethoxy,O=CCCCOC(F)(F)F,[CH2]C=O + [CH2]COC(F)(F)F,3.672
nitro,O=CCCC[N+](=O)[O-],[CH2]C=O + [CH2]C[N+](=O)[O-],3.678
cyano,N#CCCCC=O,[CH2]CC#N + [CH2]C=O,3.682
acetamido,CC(=O)NCCCC=O,[CH2]CNC(C)=O + [CH2]C=O,3.692

### Hydrogenation of the C=O bond with [H][H]

substituent,molecule,product,reaction enthalpy (eV)
cyano,N#Cc1cccc(C(=O)Cc2ccccc2)c1,N#Cc1cccc(C(O)Cc2ccccc2)c1,-0.645
cyclopropyl,O=C(Cc1ccccc1)c1cccc(C2CC2)c1,OC(Cc1ccccc1)c1cccc(C2CC2)c1,-0.642
methylthio,CSc1cccc(C(=O)Cc2ccccc2)c1,CSc1cccc(C(O)Cc2ccccc2)c1,-0.638
nitro,O=C(Cc1ccccc1)c1cccc([N+](=O)[O-])c1,O=[N+]([O-])c1cccc(C(O)Cc2ccccc2)c1,-0.636
hydroxymethyl,O=C(Cc1ccccc1)c1cccc(CO)c1,OCc1cccc(C(O)Cc2ccccc2)c1,-0.635
bromo,O=C(Cc1ccccc1)c1cccc(Br)c1,OC(Cc1ccccc1)c1cccc(Br)c1,-0.633
chloro,O=C(Cc1ccccc1)c1cccc(Cl)c1,OC(Cc1ccccc1)c1cccc(Cl)c1,-0.633
fluoro,O=C(Cc1ccccc1)c1cccc(F)c1,OC(Cc1ccccc1)c1cccc(F)c1,-0.631
mercapto,O=C(Cc1ccccc1)c1cccc(S)c1,OC(Cc1ccccc1)c1cccc(S)c1,-0.631
vinyl,C=Cc1cccc(C(=O)Cc2ccccc2)c1,C=Cc1cccc(C(O)Cc2ccccc2)c1,-0.622
ethynyl,C#Cc1cccc(C(=O)Cc2ccccc2)c1,C#Cc1cccc(C(O)Cc2ccccc2)c1,-0.621
dimethylamino,CN(C)c1cccc(C(=O)Cc2ccccc2)c1,CN(C)c1cccc(C(O)Cc2ccccc2)c1,-0.620
isopropyl,CC(C)c1cccc(C(=O)Cc2ccccc2)c1,CC(C)c1cccc(C(O)Cc2ccccc2)c1,-0.619
methoxy,COc1cccc(C(=O)Cc2ccccc2)c1,COc1cccc(C(O)Cc2ccccc2)c1,-0.618
aminomethyl,NCc1cccc(C(=O)Cc2ccccc2)c1,NCc1cccc(C(O)Cc2ccccc2)c1,-0.615
methyl,Cc1cccc(C(=O)Cc2ccccc2)c1,Cc1cccc(C(O)Cc2ccccc2)c1,-0.613
amino,Nc1cccc(C(=O)Cc2ccccc2)c1,Nc1cccc(C(O)Cc2ccccc2)c1,-0.611
H,O=C(Cc1ccccc1)c1ccccc1,OC(Cc1ccccc1)c1ccccc1,-0.610
ethyl,CCc1cccc(C(=O)Cc2ccccc2)c1,CCc1cccc(C(O)Cc2ccccc2)c1,-0.609
hydroxy,O=C(Cc1ccccc1)c1cccc(O)c1,Oc1cccc(C(O)Cc2ccccc2)c1,-0.604
carboxy,O=C(O)c1cccc(C(=O)Cc2ccccc2)c1,O=C(O)c1cccc(C(O)Cc2ccccc2)c1,-0.601
carbamoyl,NC(=O)c1cccc(C(=O)Cc2ccccc2)c1,NC(=O)c1cccc(C(O)Cc2ccccc2)c1,-0.591